Proton affinities, computed (isolated molecules, 298.15 K, machine-learned potential, ±3 kJ/mol)

C#Cc1ccc2ccc(C(=O)OC)cc2n1:

ion formed: atom | proton affinity (kJ/mol)
C#Cc1ccc2ccc(C(=O)OC)cc2[nH+]1: N | 947.5
C#Cc1ccc2ccc(C(=[OH+])OC)cc2n1: O | 852.1
C#Cc1ccc2ccc(C(=O)[OH+]C)cc2n1: O | 765.7

C#Cc1ccc2ccc(C(=O)OC)nc2c1:

C#Cc1ccc2ccc(C(=O)OC)[nH+]c2c1: N | 960.4
C#Cc1ccc2ccc(C(=[OH+])OC)nc2c1: O | 894.0

C#Cc1ccc2ccc(C(C)C)cc2n1:

C#Cc1ccc2ccc(C(C)C)cc2[nH+]1: N | 967.6

C#Cc1ccc2ccc(C(C)C)nc2c1:

C#Cc1ccc2ccc(C(C)C)[nH+]c2c1: N | 970.0

C#Cc1ccc2ccc(C(F)(F)F)cc2n1:

C#Cc1ccc2ccc(C(F)(F)F)cc2[nH+]1: N | 926.8

C#Cc1ccc2ccc(C(F)(F)F)nc2c1:

C#Cc1ccc2ccc(C(F)(F)F)[nH+]c2c1: N | 911.7

C#Cc1ccc2ccc(C(N)=O)cc2n1:

C#Cc1ccc2ccc(C(N)=O)cc2[nH+]1: N | 944.1
C#Cc1ccc2ccc(C(N)=[OH+])cc2n1: O | 892.7

C#Cc1ccc2ccc(C)cc2n1:

C#Cc1ccc2ccc(C)cc2[nH+]1: N | 964.2